Geometry and vibrations, calculated (gas phase, Å, at the energy minimum):

CC(C)C(C)(C)CCO, C8H18O:

27
CC(C)C(C)(C)CCO C8H18O
C 0.5223 -1.4149 1.4863
C 0.7126 -0.0186 0.8980
C 0.9238 0.9779 2.0366
C -0.4130 0.3982 -0.0833
C -0.0714 1.7512 -0.7170
C -1.7624 0.5327 0.6244
C -0.5838 -0.6515 -1.1963
C 0.6607 -0.9817 -2.0016
O 0.3955 -1.9526 -3.0060
H -0.3881 -1.4699 2.0844
H 0.4711 -2.1880 0.7215
H 1.3577 -1.6563 2.1435
H 1.6392 -0.0306 0.3153
H 1.7750 0.6670 2.6423
H 1.1277 1.9841 1.6754
H 0.0559 1.0205 2.6950
H -0.1666 2.5608 0.0052
H 0.9463 1.7712 -1.1082
H -0.7551 1.9652 -1.5403
H -2.0808 -0.4101 1.0687
H -2.5273 0.8347 -0.0927
H -1.7290 1.2885 1.4082
H -0.9755 -1.5810 -0.7796
H -1.3485 -0.2792 -1.8876
H 1.0852 -0.0785 -2.4486
H 1.4273 -1.4286 -1.3718
H -0.2987 -1.6104 -3.5719

Vibrational wavenumbers, cm⁻¹: 50, 104, 106, 171, 209, 234, 242, 257, 276, 305, 308, 336, 370, 385, 406, 442, 493, 565, 710, 786, 878, 929, 942, 951, 954, 977, 1009, 1025, 1046, 1091, 1108, 1132, 1157, 1202, 1220, 1260, 1276, 1318, 1345, 1365, 1374, 1395, 1402, 1406, 1417, 1428, 1436, 1484, 1493, 1495, 1501, 1510, 1515, 1519, 1520, 1525, 1531, 3006, 3016, 3023, 3030, 3033, 3037, 3041, 3074, 3099, 3102, 3103, 3108, 3110, 3113, 3120, 3121, 3127, 3842
Zero-point energy: 157.2 kcal/mol
Entropy at 298.15 K (vibrations below 60 cm^-1 counted as 60): 434.1 J/(mol K)
Rotational constants (GHz): 2.163, 1.017, 0.894

CC(C)C(C)(C)C[N+](=O)[O-], C7H15NO2:

25
CC(C)C(C)(C)C[N+](=O)[O-] C7H15NO2
C -0.5238 1.8725 -1.0184
C -0.4315 0.3599 -0.8252
C 0.2593 -0.2574 -2.0395
C 0.2147 -0.0305 0.5285
C 1.6847 0.3892 0.6135
C -0.5472 0.6108 1.6905
C 0.2313 -1.5573 0.7138
N -1.1353 -2.1530 0.6644
O -1.7786 -2.1779 1.7035
O -1.5380 -2.5560 -0.4184
H -1.0964 2.3596 -0.2323
H -1.0175 2.0867 -1.9657
H 0.4649 2.3310 -1.0573
H -1.4556 -0.0244 -0.8006
H -0.2833 0.0171 -2.9434
H 1.2791 0.1138 -2.1478
H 0.2821 -1.3440 -1.9980
H 2.0963 0.1191 1.5870
H 1.7831 1.4676 0.5037
H 2.2917 -0.0901 -0.1537
H -0.3788 1.6855 1.7082
H -1.6194 0.4320 1.6169
H -0.2076 0.2032 2.6427
H 0.7999 -2.0504 -0.0671
H 0.6259 -1.8072 1.6947

Vibrational wavenumbers, cm⁻¹: 31, 60, 113, 165, 203, 233, 240, 273, 281, 302, 333, 367, 381, 423, 454, 501, 524, 637, 717, 776, 873, 925, 932, 943, 952, 962, 979, 997, 1027, 1101, 1139, 1180, 1209, 1234, 1262, 1300, 1356, 1360, 1388, 1406, 1408, 1412, 1423, 1433, 1477, 1491, 1492, 1497, 1512, 1516, 1518, 1522, 1530, 1604, 3029, 3038, 3040, 3042, 3045, 3102, 3106, 3108, 3114, 3117, 3125, 3130, 3133, 3136, 3175
Zero-point energy: 138.4 kcal/mol
Entropy at 298.15 K (vibrations below 60 cm^-1 counted as 60): 436.0 J/(mol K)
Rotational constants (GHz): 1.807, 1.028, 0.880

CC(C)CC(C)(C)C(=O)O, C8H16O2:

26
CC(C)CC(C)(C)C(=O)O C8H16O2
C 0.0291 1.8524 -1.0405
C 0.9952 0.6805 -0.9081
C 1.7027 0.4336 -2.2362
C 0.3151 -0.6140 -0.4607
C -0.3851 -0.6201 0.9097
C 0.5174 -0.0743 2.0088
C -0.7736 -2.0698 1.2397
C -1.6799 0.1695 0.8954
O -2.0167 0.9856 1.7146
O -2.4865 -0.1783 -0.1328
H -0.7793 1.6038 -1.7303
H -0.4136 2.1375 -0.0870
H 0.5477 2.7265 -1.4342
H 1.7554 0.9435 -0.1677
H 0.9770 0.1840 -3.0126
H 2.4109 -0.3919 -2.1615
H 2.2472 1.3203 -2.5603
H -0.4037 -0.9211 -1.2241
H 1.0780 -1.3972 -0.4186
H 1.4661 -0.6122 1.9987
H 0.0525 -0.2032 2.9843
H 0.7159 0.9872 1.8777
H -1.3718 -2.5057 0.4415
H 0.1316 -2.6641 1.3616
H -1.3417 -2.1186 2.1689
H -3.2898 0.3461 -0.0263

Vibrational wavenumbers, cm⁻¹: 60, 71, 106, 174, 223, 241, 243, 251, 267, 287, 310, 331, 356, 390, 428, 471, 518, 586, 608, 743, 788, 834, 859, 920, 936, 955, 967, 982, 1017, 1031, 1108, 1132, 1157, 1205, 1210, 1240, 1267, 1313, 1331, 1371, 1388, 1396, 1404, 1410, 1424, 1428, 1481, 1489, 1496, 1499, 1503, 1506, 1513, 1521, 1526, 1803, 3021, 3027, 3030, 3034, 3036, 3044, 3074, 3100, 3106, 3110, 3114, 3118, 3122, 3129, 3135, 3773
Zero-point energy: 145.9 kcal/mol
Entropy at 298.15 K (vibrations below 60 cm^-1 counted as 60): 440.6 J/(mol K)
Rotational constants (GHz): 1.775, 0.971, 0.856